Computed geometry and vibrations (gas phase, Å, at the energy minimum)

CCC/C=N\CC=O, C6H11NO

Vibrational wavenumbers, cm⁻¹: 13, 56, 61, 108, 173, 214, 291, 332, 368, 489, 539, 616, 697, 782, 835, 912, 935, 960, 1024, 1072, 1077, 1088, 1110, 1178, 1245, 1252, 1287, 1327, 1358, 1378, 1400, 1417, 1424, 1437, 1492, 1499, 1511, 1515, 1719, 1786, 2959, 3014, 3034, 3038, 3044, 3076, 3080, 3083, 3105, 3111, 3121
Zero-point energy: 429 kJ/mol
Entropy at 298.15 K (vibrations below 60 cm^-1 counted as 60): 407.8 J/(mol K)
Rotational constants (GHz): 3.834, 0.945, 0.828

19
CCC/C=N\CC=O
C 0.92 -1.86 -0.45
C 0.36 -1.19 -1.70
C -0.54 0.01 -1.36
C 0.26 1.13 -0.76
N 0.23 1.61 0.42
C -0.69 1.04 1.38
C -0.39 1.59 2.76
O -0.78 1.07 3.77
H 1.56 -2.70 -0.71
H 1.50 -1.16 0.14
H 0.11 -2.24 0.18
H 1.17 -0.85 -2.34
H -0.22 -1.91 -2.28
H -1.00 0.39 -2.28
H -1.34 -0.30 -0.69
H 0.99 1.59 -1.44
H -0.66 -0.05 1.44
H -1.72 1.33 1.15
H 0.22 2.51 2.77

CCC/C=N/CCC, C7H15N

Vibrational wavenumbers, cm⁻¹: 57, 65, 80, 98, 155, 220, 243, 247, 294, 322, 397, 452, 692, 728, 762, 833, 873, 902, 910, 958, 993, 1052, 1068, 1099, 1134, 1139, 1150, 1186, 1260, 1270, 1320, 1323, 1328, 1329, 1385, 1411, 1415, 1418, 1419, 1473, 1495, 1497, 1505, 1508, 1509, 1516, 1519, 1728, 2962, 2981, 3012, 3032, 3035, 3038, 3041, 3056, 3058, 3085, 3088, 3110, 3112, 3115, 3118
Zero-point energy: 554 kJ/mol
Entropy at 298.15 K (vibrations below 60 cm^-1 counted as 60): 420.3 J/(mol K)
Rotational constants (GHz): 6.814, 0.640, 0.613

23
CCC/C=N/CCC
C 2.01 -2.08 2.76
C 1.45 -1.19 1.66
C 0.03 -0.75 1.96
C -0.58 0.15 0.93
N 0.05 0.53 -0.11
C -0.66 1.39 -1.03
C -0.79 0.73 -2.40
C -1.46 1.65 -3.41
H 3.03 -2.40 2.54
H 2.01 -1.57 3.72
H 1.40 -2.98 2.87
H 1.47 -1.70 0.70
H 2.08 -0.30 1.54
H -0.01 -0.23 2.92
H -0.62 -1.62 2.07
H -1.61 0.48 1.12
H -1.66 1.66 -0.65
H -0.09 2.31 -1.14
H -1.36 -0.19 -2.29
H 0.21 0.45 -2.74
H -2.46 1.93 -3.08
H -1.55 1.17 -4.38
H -0.88 2.57 -3.55

CCC/C=N/CCc1ccccc1, C12H17N

Vibrational wavenumbers, cm⁻¹: 34, 42, 64, 69, 117, 127, 151, 248, 266, 315, 328, 360, 411, 443, 458, 500, 549, 586, 628, 711, 760, 762, 784, 854, 860, 874, 904, 929, 950, 986, 989, 1003, 1006, 1020, 1048, 1052, 1061, 1100, 1108, 1127, 1162, 1172, 1198, 1220, 1232, 1252, 1266, 1291, 1332, 1349, 1357, 1369, 1372, 1379, 1412, 1421, 1483, 1484, 1489, 1496, 1504, 1507, 1512, 1533, 1632, 1653, 1723, 2974, 2999, 3031, 3032, 3040, 3047, 3079, 3080, 3102, 3105, 3109, 3116, 3164, 3174, 3185, 3193, 3206
Zero-point energy: 694 kJ/mol
Entropy at 298.15 K (vibrations below 60 cm^-1 counted as 60): 476.7 J/(mol K)
Rotational constants (GHz): 0.945, 0.715, 0.487

30
CCC/C=N/CCc1ccccc1
C 0.44 2.40 -0.98
C -1.02 2.34 -0.55
C -1.21 2.29 0.97
C -0.54 1.09 1.57
N -1.20 0.06 1.91
C -0.44 -1.08 2.39
C -0.50 -2.22 1.37
C 0.15 -1.85 0.06
C -0.62 -1.44 -1.03
C -0.02 -1.07 -2.22
C 1.36 -1.10 -2.35
C 2.14 -1.50 -1.26
C 1.53 -1.87 -0.07
H 0.97 1.49 -0.70
H 0.52 2.50 -2.06
H 0.95 3.24 -0.52
H -1.55 3.21 -0.93
H -1.50 1.46 -0.99
H -0.78 3.19 1.42
H -2.27 2.25 1.22
H 0.55 1.12 1.68
H -0.88 -1.41 3.33
H 0.61 -0.81 2.58
H -1.55 -2.48 1.21
H -0.01 -3.09 1.80
H -1.70 -1.42 -0.93
H -0.63 -0.77 -3.06
H 1.83 -0.82 -3.28
H 3.22 -1.52 -1.35
H 2.15 -2.18 0.77

CCC/C=N\COC(C)=O, C7H13NO2

Vibrational wavenumbers, cm⁻¹: 30, 46, 66, 79, 94, 105, 199, 235, 266, 307, 358, 382, 435, 561, 602, 610, 696, 758, 842, 871, 900, 942, 977, 1011, 1030, 1065, 1073, 1091, 1119, 1126, 1179, 1262, 1272, 1299, 1324, 1337, 1390, 1404, 1417, 1419, 1432, 1481, 1487, 1490, 1503, 1507, 1508, 1522, 1719, 1800, 3034, 3038, 3047, 3066, 3067, 3077, 3092, 3105, 3113, 3119, 3131, 3143, 3182
Zero-point energy: 519 kJ/mol
Entropy at 298.15 K (vibrations below 60 cm^-1 counted as 60): 454.3 J/(mol K)
Rotational constants (GHz): 2.339, 0.674, 0.575

23
CCC/C=N\COC(C)=O
C 2.59 2.09 -0.55
C 1.59 1.37 0.35
C 0.19 1.99 0.25
C -0.77 1.27 1.15
N -1.55 0.30 0.86
C -1.58 -0.18 -0.49
O -1.94 -1.56 -0.48
C -0.93 -2.39 -0.15
C -1.42 -3.80 -0.03
O 0.20 -2.03 0.01
H 2.28 2.04 -1.59
H 3.58 1.64 -0.47
H 2.67 3.14 -0.27
H 1.53 0.31 0.08
H 1.93 1.40 1.39
H 0.24 3.04 0.57
H -0.15 1.99 -0.78
H -0.77 1.57 2.20
H -0.64 -0.08 -1.03
H -2.39 0.31 -1.03
H -0.58 -4.47 0.07
H -2.03 -4.07 -0.89
H -2.05 -3.88 0.85